## Enthalpies of homolysis (computed, isolated molecules, 298.15 K, ±0.5 kcal/mol)

### C=Cc1cc(C(C)(C)C)no1

| bond | radicals formed | enthalpy of homolysis (kcal/mol) |
| --- | --- | --- |
| C-C | vinyl radical ([CH]=C) + CC(C)(C)c1c[c]on1 | 123.2 |
| C-C | C=Cc1c[c]no1 + tert-butyl radical (C[C](C)C) | 105.6 |
| C-C | C=Cc1cc([C](C)C)no1 + methyl radical ([CH3]) | 77.1 |
| C-H | [CH]=Cc1cc(C(C)(C)C)no1 + hydrogen atom ([H]) | 112.0 |
| C-H | C=[C]c1cc(C(C)(C)C)no1 + hydrogen atom ([H]) | 105.2 |
| C-H | C=Cc1[c]c(C(C)(C)C)no1 + hydrogen atom ([H]) | 120.4 |
| C-H | [CH2]C(C)(C)c1cc(C=C)on1 + hydrogen atom ([H]) | 101.9 |

### BrC1CCC(c2ccccc2)CC1

| bond | radicals formed | enthalpy of homolysis (kcal/mol) |
| --- | --- | --- |
| C-Br | bromine atom ([Br]) + [CH]1CCC(c2ccccc2)CC1 | 72.3 |
| C-C | BrC1CC[CH]CC1 + phenyl radical ([c]1ccccc1) | 102.1 |
| C-H | Br[C]1CCC(c2ccccc2)CC1 + hydrogen atom ([H]) | 97.6 |
| C-H | BrC1[CH]CC(c2ccccc2)CC1 + hydrogen atom ([H]) | 95.9 |
| C-H | BrC1C[CH]C(c2ccccc2)CC1 + hydrogen atom ([H]) | 99.0 |
| C-H | BrC1CC[C](c2ccccc2)CC1 + hydrogen atom ([H]) | 88.7 |
| C-H | BrC1CCC(c2[c]cccc2)CC1 + hydrogen atom ([H]) | 112.4 |
| C-H | BrC1CCC(c2c[c]ccc2)CC1 + hydrogen atom ([H]) | 112.5 |
| C-H | BrC1CCC(c2cc[c]cc2)CC1 + hydrogen atom ([H]) | 112.9 |

### O=C(Cc1ccc(Cl)cc1)C(=O)C[N+](=O)[O-]

| bond | radicals formed | enthalpy of homolysis (kcal/mol) |
| --- | --- | --- |
| C-C | O=[C]C(=O)C[N+](=O)[O-] + [CH2]c1ccc(Cl)cc1 | 71.2 |
| C-C | [CH2]C(=O)C(=O)C[N+](=O)[O-] + Clc1cc[c]cc1 | 96.3 |
| C-Cl | O=C(Cc1cc[c]cc1)C(=O)C[N+](=O)[O-] + chlorine atom ([Cl]) | 97.1 |
| C-C | O=[C]Cc1ccc(Cl)cc1 + O=[C]C[N+](=O)[O-] | 75.4 |
| C-C | O=[C]C(=O)Cc1ccc(Cl)cc1 + [CH2][N+](=O)[O-] | 79.4 |
| C-H | O=C([CH]c1ccc(Cl)cc1)C(=O)C[N+](=O)[O-] + hydrogen atom ([H]) | 81.3 |
| C-H | O=C(Cc1[c]cc(Cl)cc1)C(=O)C[N+](=O)[O-] + hydrogen atom ([H]) | 113.6 |
| C-H | O=C(Cc1c[c]c(Cl)cc1)C(=O)C[N+](=O)[O-] + hydrogen atom ([H]) | 114.6 |
| C-H | O=C([CH][N+](=O)[O-])C(=O)Cc1ccc(Cl)cc1 + hydrogen atom ([H]) | 97.2 |
| C-N | [CH2]C(=O)C(=O)Cc1ccc(Cl)cc1 + O=[N+][O-] | 49.1 |

### CCCC(O)CCO

| bond | radicals formed | enthalpy of homolysis (kcal/mol) |
| --- | --- | --- |
| C-C | methyl radical ([CH3]) + [CH2]CC(O)CCO | 88.1 |
| C-C | ethyl radical ([CH2]C) + [CH2]C(O)CCO | 89.1 |
| C-C | [CH2]CC + O[CH]CCO | 84.6 |
| C-O | CCC[CH]CCO + hydroxyl radical ([OH]) | 97.0 |
| C-C | CCC[CH]O + [CH2]CO | 88.2 |
| C-C | [CH2]C(O)CCC + [CH2]O | 88.3 |
| C-O | [CH2]CC(O)CCC + hydroxyl radical ([OH]) | 94.7 |
| C-H | [CH2]CCC(O)CCO + hydrogen atom ([H]) | 101.4 |
| C-H | C[CH]CC(O)CCO + hydrogen atom ([H]) | 98.4 |
| C-H | CC[CH]C(O)CCO + hydrogen atom ([H]) | 98.9 |
| C-H | CCC[C](O)CCO + hydrogen atom ([H]) | 93.1 |
| O-H | CCCC([O])CCO + hydrogen atom ([H]) | 106.4 |
| C-H | CCCC(O)[CH]CO + hydrogen atom ([H]) | 100.5 |
| C-H | CCCC(O)C[CH]O + hydrogen atom ([H]) | 93.4 |
| O-H | CCCC(O)CC[O] + hydrogen atom ([H]) | 106.0 |

### Fc1ccc(C2CCO2)cc1

| bond | radicals formed | enthalpy of homolysis (kcal/mol) |
| --- | --- | --- |
| C-F | fluorine atom ([F]) + [c]1ccc(C2CCO2)cc1 | 126.7 |
| C-C | Fc1cc[c]cc1 + [CH]1CCO1 | 101.7 |
| C-H | Fc1[c]cc(C2CCO2)cc1 + hydrogen atom ([H]) | 115.0 |
| C-H | Fc1c[c]c(C2CCO2)cc1 + hydrogen atom ([H]) | 113.0 |
| C-H | Fc1ccc([C]2CCO2)cc1 + hydrogen atom ([H]) | 83.0 |
| C-H | Fc1ccc(C2[CH]CO2)cc1 + hydrogen atom ([H]) | 102.3 |
| C-H | Fc1ccc(C2C[CH]O2)cc1 + hydrogen atom ([H]) | 95.6 |

### O=CC(O)C(=O)CO

| bond | radicals formed | enthalpy of homolysis (kcal/mol) |
| --- | --- | --- |
| C-C | formyl radical ([CH]=O) + O=C([CH]O)CO | 64.5 |
| C-O | O=C[CH]C(=O)CO + hydroxyl radical ([OH]) | 86.7 |
| C-C | O=C[CH]O + O=[C]CO | 65.4 |
| C-C | O=[C]C(O)C=O + [CH2]O | 84.4 |
| C-O | [CH2]C(=O)C(O)C=O + hydroxyl radical ([OH]) | 88.4 |
| C-H | O=[C]C(O)C(=O)CO + hydrogen atom ([H]) | 92.1 |
| C-H | O=C[C](O)C(=O)CO + hydrogen atom ([H]) | 75.5 |
| O-H | [O]C(C=O)C(=O)CO + hydrogen atom ([H]) | 111.0 |
| C-H | O=CC(O)C(=O)[CH]O + hydrogen atom ([H]) | 79.4 |
| O-H | [O]CC(=O)C(O)C=O + hydrogen atom ([H]) | 109.2 |